Calculated isomers (gas phase, 298.15 K)

C15H14ClF (±0.03 eV)

{"isomer": "Cc1ccc(C[C@H](Cl)c2ccc(F)cc2)cc1", "delta_h_relative_to_the_lowest_isomer_listed_ev": 0.000}
{"isomer": "Cc1ccc(C[C@H](F)c2ccc(Cl)cc2)cc1", "delta_h_relative_to_the_lowest_isomer_listed_ev": 0.005}
{"isomer": "F[C@H](Cc1ccccc1)Cc1ccc(Cl)cc1", "delta_h_relative_to_the_lowest_isomer_listed_ev": 0.050}
{"isomer": "Fc1ccc([C@H](Cl)CCc2ccccc2)cc1", "delta_h_relative_to_the_lowest_isomer_listed_ev": 0.089}

C10H18N4OSi (±0.03 eV)

{"isomer": "C[Si](C)(C)c1[nH]nnc1NC(=O)C1CCC1", "delta_h_relative_to_the_lowest_isomer_listed_ev": 0.000}
{"isomer": "CCC[Si](C)(C)C#CCn1nnc(OC)n1", "delta_h_relative_to_the_lowest_isomer_listed_ev": 2.230}

C7H11F3O (±0.009 eV)

{"isomer": "COC[C@H]1CC[C@@H]1C(F)(F)F", "delta_h_relative_to_the_lowest_isomer_listed_ev": 0.000}
{"isomer": "COC[C@H]1CC[C@H]1C(F)(F)F", "delta_h_relative_to_the_lowest_isomer_listed_ev": 0.127}

C14H25F3Si (±0.012 eV)

{"isomer": "C[Si](C)(C)[C@H]1CCCCC[C@@H]2CC[C@@]21C(F)(F)F", "delta_h_relative_to_the_lowest_isomer_listed_ev": 0.000}
{"isomer": "C[Si](C)(C)[C@H]1CCCCC[C@H]2CC[C@@]21C(F)(F)F", "delta_h_relative_to_the_lowest_isomer_listed_ev": 0.081}
{"isomer": "C[Si](C)(C)[C@H]1CCCCC[C@@H]2CC[C@]21C(F)(F)F", "delta_h_relative_to_the_lowest_isomer_listed_ev": 0.150}
{"isomer": "C[Si](C)(C)[C@H]1CCCCC[C@H]2CC[C@]21C(F)(F)F", "delta_h_relative_to_the_lowest_isomer_listed_ev": 0.253}

C11H13NO2 (±0.01 eV)

{"isomer": "O/N=C(/COc1ccccc1)C1CC1", "delta_h_relative_to_the_lowest_isomer_listed_ev": 0.000}
{"isomer": "O/N=C(\\COc1ccccc1)C1CC1", "delta_h_relative_to_the_lowest_isomer_listed_ev": 0.007}

C8H9Cl (±0.018 eV)

{"isomer": "ClC1=C[C@H]2C=CC[C@@H]1C2", "delta_h_relative_to_the_lowest_isomer_listed_ev": 0.000}
{"isomer": "ClCC1C=CC=CC=C1", "delta_h_relative_to_the_lowest_isomer_listed_ev": 0.192}
{"isomer": "ClC[C@@H]1[C@H]2C=CC=C[C@H]21", "delta_h_relative_to_the_lowest_isomer_listed_ev": 0.405}
{"isomer": "C=C[C@@H]1C=C[C@H](Cl)C=C1", "delta_h_relative_to_the_lowest_isomer_listed_ev": 0.423}
{"isomer": "C#CC1=CCC[C@H]1CCl", "delta_h_relative_to_the_lowest_isomer_listed_ev": 0.969}
{"isomer": "C#C[C@H]1CCC=C1CCl", "delta_h_relative_to_the_lowest_isomer_listed_ev": 1.102}
{"isomer": "CC#C/C=C\\[C@H]1C[C@H]1Cl", "delta_h_relative_to_the_lowest_isomer_listed_ev": 1.905}
{"isomer": "C#C[C@H]1C[C@H]1/C=C/CCl", "delta_h_relative_to_the_lowest_isomer_listed_ev": 2.085}
{"isomer": "C#CCC1=C[C@H](CCl)C1", "delta_h_relative_to_the_lowest_isomer_listed_ev": 2.116}
{"isomer": "C#CC/C(=C\\Cl)C1CC1", "delta_h_relative_to_the_lowest_isomer_listed_ev": 2.153}
{"isomer": "C#CC[C@H](Cl)CC#CC", "delta_h_relative_to_the_lowest_isomer_listed_ev": 2.180}
{"isomer": "C#CCC[C@H](Cl)CC#C", "delta_h_relative_to_the_lowest_isomer_listed_ev": 2.301}

C8H10N2O (±0.009 eV)

{"isomer": "Nc1ccc([C@H]2C[N@]2O)cc1", "delta_h_relative_to_the_lowest_isomer_listed_ev": 0.000}
{"isomer": "Nc1ccc([C@H]2C[N@@]2O)cc1", "delta_h_relative_to_the_lowest_isomer_listed_ev": 0.057}

C11H24N2Si (±0.01 eV)

{"isomer": "C[Si](C)(C)[C@H]1[C@H]2CC[C@H]2CC[C@H]1NN", "delta_h_relative_to_the_lowest_isomer_listed_ev": 0.000}
{"isomer": "C[Si](C)(C)[C@H]1[C@@H]2CC[C@H]2CC[C@H]1NN", "delta_h_relative_to_the_lowest_isomer_listed_ev": 0.186}
{"isomer": "C[Si](C)(C)[C@H]1[C@H]2CC[C@@H]2CC[C@@H]1NN", "delta_h_relative_to_the_lowest_isomer_listed_ev": 0.286}
{"isomer": "C[Si](C)(C)[C@H]1[C@H]2CC[C@@H]2CC[C@H]1NN", "delta_h_relative_to_the_lowest_isomer_listed_ev": 0.300}